**Heats of reaction (calculated, isolated molecules, 298.15 K, ±0.5 to 1 kcal/mol)**

reaction: type; heat of reaction (kcal/mol)
CC(=O)c1cccc2cc(C)[nH]c12 + CO (methanol) ⇌ COC(C)(O)c1cccc2cc(C)[nH]c12: addition of methanol to the carbonyl group; -4.0
CC(=O)c1cccc2cc(C)[nH]c12 + O[N+](=O)[O-] (nitric acid) ⇌ CC(=O)c1cc([N+](=O)[O-])cc2cc(C)[nH]c12 + O (water): nitration of the aromatic ring with nitric acid; -32.2
CC(=O)c1cccc2cc(C)[nH]c12 + ClCl (chlorine) ⇌ CC(=O)c1cc(Cl)cc2cc(C)[nH]c12 + Cl (hydrogen chloride): chlorination of the aromatic ring; -29.1
O=C1NC(=O)C(c2ccccc2)N1 + O[N+](=O)[O-] (nitric acid) ⇌ O=C1NC(=O)C(c2ccccc2[N+](=O)[O-])N1 + O (water): nitration of the aromatic ring with nitric acid; -27.4
O=C1NC(=O)C(c2ccccc2)N1 + O[N+](=O)[O-] (nitric acid) ⇌ O=C1NC(=O)C(c2cccc([N+](=O)[O-])c2)N1 + O (water): nitration of the aromatic ring with nitric acid; -29.6
O=C1NC(=O)C(c2ccccc2)N1 + ClCl (chlorine) ⇌ O=C1NC(=O)C(c2ccc(Cl)cc2)N1 + Cl (hydrogen chloride): chlorination of the aromatic ring; -29.0
O=C1NC(=O)C(c2ccccc2)N1 + ClCl (chlorine) ⇌ O=C1NC(=O)C(Cl)(c2ccccc2)N1 + Cl (hydrogen chloride): chlorination of a saturated carbon; -27.9
C#Cc1cccc(CCOC(C)=O)c1 + [H][H] (hydrogen) ⇌ C=Cc1cccc(CCOC(C)=O)c1: hydrogenation of the C#C bond to C=C; -40.8
C#Cc1cccc(CCOC(C)=O)c1 + ClCl (chlorine) ⇌ C#Cc1cccc(CC(Cl)OC(C)=O)c1 + Cl (hydrogen chloride): chlorination of a saturated carbon; -30.9
C#Cc1cccc(CCOC(C)=O)c1 + O[N+](=O)[O-] (nitric acid) ⇌ C#Cc1cc(CCOC(C)=O)cc([N+](=O)[O-])c1 + O (water): nitration of the aromatic ring with nitric acid; -29.9
C#Cc1cccc(CCOC(C)=O)c1 + O (water) ⇌ C#Cc1cccc(CCO)c1 + CC(=O)O (acetic acid): hydrolysis of the C(=O)-O bond; 3.7
O=C=CC[N+](=O)[O-] + C (methane) ⇌ CC=C=O + C[N+](=O)[O-] (nitromethane): exchange of groups with methane; 2.8
O=C=CC[N+](=O)[O-] + 3 [H][H] (hydrogen) ⇌ NCC=C=O + 2 O (water): reduction of the nitro group with hydrogen; -104.8
O=C=CC[N+](=O)[O-] + C (methane) ⇌ C=C=O (ketene) + CC[N+](=O)[O-]: exchange of groups with methane; -0.9
O=C=CC[N+](=O)[O-] + ClCl (chlorine) ⇌ O=C=CC(Cl)[N+](=O)[O-] + Cl (hydrogen chloride): chlorination of a saturated carbon; -24.1
CCC1CCN(C(C)=O)C(=O)C1 + ClCl (chlorine) ⇌ CCC1CCN(C(=O)CCl)C(=O)C1 + Cl (hydrogen chloride): chlorination of a saturated carbon; -24.1
CCC1CCN(C(C)=O)C(=O)C1 + ClCl (chlorine) ⇌ CCC1CC(=O)N(C(C)=O)C(Cl)C1 + Cl (hydrogen chloride): chlorination of a saturated carbon; -30.8
CCC1CCN(C(C)=O)C(=O)C1 + C (methane) ⇌ CC (ethane) + CC(=O)N1CCC(C)CC1=O: exchange of groups with methane; 2.3
CCC1CCN(C(C)=O)C(=O)C1 + C (methane) ⇌ CC (ethane) + CCC1CCN(C=O)C(=O)C1: exchange of groups with methane; 6.0
COC(=O)c1cc(C(=O)O)cc(C(C)C)c1 + ClCl (chlorine) ⇌ COC(=O)c1cc(C(=O)O)cc(C(C)C)c1Cl + Cl (hydrogen chloride): chlorination of the aromatic ring; -23.2
COC(=O)c1cc(C(=O)O)cc(C(C)C)c1 + ClCl (chlorine) ⇌ COC(=O)c1cc(C(C)C)cc(C(=O)O)c1Cl + Cl (hydrogen chloride): chlorination of the aromatic ring; -17.9
COC(=O)c1cc(C(=O)O)cc(C(C)C)c1 + O[N+](=O)[O-] (nitric acid) ⇌ COC(=O)c1cc(C(C)C)cc(C(=O)O)c1[N+](=O)[O-] + O (water): nitration of the aromatic ring with nitric acid; -18.6
COC(=O)c1cc(C(=O)O)cc(C(C)C)c1 + ClCl (chlorine) ⇌ CC(C)c1cc(C(=O)O)cc(C(=O)OCCl)c1 + Cl (hydrogen chloride): chlorination of a saturated carbon; -28.0